## Proton affinities, calculated (isolated molecules, 298.15 K, machine-learned potential, ±2 kJ/mol)

### COC(=O)c1ccc(CNc2nc(C)[nH]c2C(F)F)c([N+](=O)[O-])c1

ion formed	atom	proton affinity (kJ/mol)
COC(=O)c1ccc(CNc2[nH+]c(C)[nH]c2C(F)F)c([N+](=O)[O-])c1	N	974
COC(=O)c1ccc(C[NH2+]c2nc(C)[nH]c2C(F)F)c([N+](=O)[O-])c1	N	947
COC(=[OH+])c1ccc(CNc2nc(C)[nH]c2C(F)F)c([N+](=O)[O-])c1	O	838

### COC(C)=NCCCl

ion formed	atom	proton affinity (kJ/mol)
COC(C)=[NH+]CCCl	N	956
C[OH+]C(C)=NCCCl	O	785

### CC(C)(C)C1CC(=O)N(N)C1

ion formed	atom	proton affinity (kJ/mol)
CC(C)(C)C1CC(=[OH+])N(N)C1	O	923
CC(C)(C)C1CC(=O)N([NH3+])C1	N	880

### CC(=O)NC1CC(S)CCC1=O

ion formed	atom	proton affinity (kJ/mol)
CC(=[OH+])NC1CC(S)CCC1=O	O	903
CC(=O)NC1CC([SH2+])CCC1=O	S	791

### C=C(C)C=NOC(=O)COc1ccccc1

ion formed	atom	proton affinity (kJ/mol)
C=C(C)C=[NH+]OC(=O)COc1ccccc1	N	889
C=C(C)C=NOC(=[OH+])COc1ccccc1	O	870
C=C(C)C=NOC(=O)C[OH+]c1ccccc1	O	842
C=C(C)C=N[OH+]C(=O)COc1ccccc1	O	780

### N#Cc1nnnn1C=O

ion formed	atom	proton affinity (kJ/mol)
N#Cc1[nH+]nnn1C=O	N	775
N#Cc1n[nH+]nn1C=O	N	771
[NH+]#Cc1nnnn1C=O	N	716
N#Cc1nn[nH+]n1C=O	N	716
N#Cc1nnnn1C=[OH+]	O	678